Calculated positions (Å) and forces (eV/Å, ±0.009), distorted molecules. Atoms in the order of the SMILES, hydrogens last

# C=C(C)/C(O)=C/C(=O)CC(=O)O

Energy above the relaxed shape: 1.739 eV

{"atoms": ["C", "C", "C", "C", "O", "C", "C", "O", "C", "C", "O", "O", "H", "H", "H", "H", "H", "H", "H", "H", "H", "H"],
 "positions": [[-2.244, 2.488, -1.335], [-1.096, 2.014, -0.723], [-0.059, 3.01, -0.313], [-0.973, 0.545, -0.401], [-1.943, -0.196, -0.832], [0.164, 0.065, 0.099], [0.324, -1.251, 0.324], [-0.501, -2.071, -0.164], [1.63, -1.856, 0.922], [1.836, -3.253, 1.156], [2.795, -3.607, 1.681], [0.976, -4.093, 0.8], [-2.969, 1.837, -1.609], [-2.397, 3.534, -1.432], [-0.335, 4.053, -0.518], [0.206, 2.884, 0.87], [0.867, 2.71, -0.817], [-1.691, -1.136, -0.781], [1.053, 0.764, 0.389], [1.692, -1.323, 1.929], [2.44, -1.5, 0.261], [0.134, -3.645, 0.381]],
 "forces": [[3.626, -0.109, 1.99], [-2.597, 0.819, -0.279], [1.257, -1.128, 2.772], [-0.24, 2.762, -1.92], [-1.484, 0.348, -0.426], [3.434, 3.859, 1.878], [1.199, -5.281, -0.871], [-0.236, -0.567, 0.647], [-1.234, 5.144, 0.429], [-1.56, 1.128, -0.705], [5.414, -1.441, 2.789], [-5.652, -2.041, -2.483], [-2.146, -1.755, -0.871], [0.007, 0.62, -0.284], [0.097, -0.56, 0.002], [-0.735, 0.476, -2.723], [0.067, 0.568, 0.032], [0.456, -0.407, 0.427], [-2.055, -1.239, -0.54], [0.536, -0.641, -1.222], [-0.189, 0.043, 0.556], [2.034, -0.597, 0.807]]}

Bond to hydrogen, length, relaxed length, force on H away from its neighbour:
C1–H13 1.012 1.079 2.902
C1–H14 1.062 1.080 0.636
C3–H15 1.098 1.087 -0.557
C3–H16 1.219 1.090 -2.852
C3–H17 1.096 1.089 -0.114
O5–H18 0.975 0.985 0.533
C6–H19 1.167 1.077 -2.441
C9–H20 1.141 1.092 -1.349
C9–H21 1.104 1.091 -0.458
O12–H22 1.042 0.978 -2.225

# CC(=O)C[C@H](O)[C@H](O)C[C@@H]1CO1

Energy above the relaxed shape: 2.838 eV

{"atoms": ["C", "C", "O", "C", "C", "O", "C", "O", "C", "C", "C", "O", "H", "H", "H", "H", "H", "H", "H", "H", "H", "H", "H", "H", "H", "H"],
 "positions": [[-2.024, -1.141, 2.568], [-1.782, -1.175, 1.088], [-2.727, -1.656, 0.36], [-0.356, -0.893, 0.617], [-0.391, -0.811, -0.833], [-0.64, -1.895, -1.559], [1.081, -0.464, -1.312], [1.93, -1.635, -1.013], [1.798, 0.771, -0.717], [1.042, 1.943, -0.984], [1.085, 3.082, -0.117], [-0.14, 2.334, -0.159], [-3.082, -1.617, 2.721], [-2.047, 0.022, 2.912], [-1.397, -1.601, 3.243], [-0.21, 0.115, 1.188], [0.317, -1.538, 1.036], [-0.99, 0.085, -1.123], [-1.51, -2.111, -0.993], [1.008, -0.226, -2.481], [1.54, -2.414, -1.262], [2.734, 1.01, -1.122], [1.877, 0.607, 0.383], [0.781, 2.224, -2.024], [0.882, 4.194, -0.406], [1.673, 3.098, 0.761]],
 "forces": [[-4.368, 3.24, -0.158], [-1.695, -3.494, -0.392], [3.409, 1.968, 1.477], [-4.014, 3.076, 1.89], [4.742, 5.613, -1.649], [-4.547, -3.236, 1.779], [1.001, -0.328, -1.885], [1.141, 4.534, 0.716], [-1.582, -2.858, 1.871], [-2.7, 3.225, -1.601], [-1.491, 3.71, -0.374], [1.259, -0.949, 0.335], [1.85, 1.179, -0.129], [-0.146, -2.623, -0.755], [1.973, -1.13, 0.823], [0.236, -1.31, -1.597], [1.617, -2.038, 0.98], [-0.052, -0.606, 0.142], [1.617, -0.625, -2.485], [0.178, -0.996, 2.144], [-1.925, -2.587, -1.201], [1.663, -0.567, -0.661], [0.263, 0.271, -0.686], [0.505, -0.664, 0.489], [0.68, -2.164, -0.178], [0.383, -0.638, 1.105]]}

Bond to hydrogen, length, relaxed length, force on H away from its neighbour:
C1–H13 1.170 1.084 -2.169
C1–H14 1.213 1.091 -2.726
C1–H15 1.030 1.090 2.246
C4–H16 1.168 1.092 -1.882
C4–H17 1.022 1.095 2.753
C5–H18 1.116 1.095 -0.495
O6–H19 1.060 0.966 -2.526
C7–H20 1.195 1.097 -2.306
O8–H21 0.906 0.964 3.383
C9–H22 1.047 1.092 1.612
C9–H23 1.115 1.091 -0.698
C10–H24 1.108 1.086 -0.746
C11–H25 1.167 1.082 -2.137
C11–H26 1.057 1.083 1.121